Geometry (calculated, isolated molecules, Å, at the energy minimum)

C#CCOc1ccc(COc2c(O)cccc2CN)cc1, C17H17NO3

Rotational constants (GHz): 0.614, 0.165, 0.153

38
C#CCOc1ccc(COc2c(O)cccc2CN)cc1 C17H17NO3
C 0.8104 0.4944 -2.4588
H -0.1597 -5.3450 1.0208
C -0.2893 2.2469 -0.5969
H 1.3972 5.7188 -0.6191
C 0.7159 4.8747 -0.5524
H 1.9470 2.1947 -3.1366
C 1.2137 1.8169 -2.4390
C 1.2522 -1.1057 1.2532
H 0.1997 -1.4179 4.4486
O 2.1954 -0.4504 0.5361
O 1.1543 3.9673 -1.5482
C 1.1912 -0.8981 2.6276
H 1.8867 -0.2061 3.0797
H -0.7473 2.9152 0.1154
H -1.3355 -3.0346 3.3735
N -0.6803 -4.9304 0.2579
C -0.6203 -2.4849 2.7761
H 2.0663 -0.6794 -0.3917
H -1.4198 0.5614 0.0801
C -0.1374 0.0195 -1.5467
H -2.7798 6.0657 -1.0820
C -0.6809 0.9105 -0.6299
H -0.4417 -1.8831 -2.4921
H 0.8193 4.4288 0.4393
H -1.9867 -3.3638 -0.0847
O 0.4688 -2.1921 -0.7198
C 0.2485 -1.5810 3.3813
C -0.4841 -1.4346 -1.5019
C 0.3576 -1.9884 0.6460
H -1.4822 -1.5786 -1.0868
H 1.2376 -0.1829 -3.1878
H -2.1564 -4.1205 1.4807
C -0.5703 -2.7076 1.4020
C -1.4234 -3.7717 0.7538
C -0.6589 5.3362 -0.7584
C 0.6711 2.6941 -1.4981
C -1.7865 5.7240 -0.9275
H 0.0076 -4.6122 -0.4137

C#CCOc1csnc1SC, C7H7NOS2

Rotational constants (GHz): 1.291, 0.588, 0.434

18
C#CCOc1csnc1SC C7H7NOS2
C -0.6111 0.9324 -1.2279
H 4.0811 -0.0824 2.2689
C -3.9291 -0.2548 0.0238
H 3.1132 1.3935 2.0252
H -4.7865 0.2883 0.3357
N 1.5640 1.5912 -0.2137
H -1.6274 -1.5219 -1.8199
H -1.5405 0.9277 -1.7713
H -1.9048 -2.6809 -0.5107
S 0.4698 2.2539 -1.2607
C -2.9535 -0.8722 -0.3184
C -0.1010 -0.0208 -0.3945
C 1.1464 0.4048 0.1636
S 2.0311 -0.6149 1.2690
C 3.4400 0.4595 1.5787
O -0.5905 -1.2386 -0.0603
H 3.9715 0.6629 0.6543
C -1.7727 -1.6277 -0.7417

C#CCOc1nc(/C=C/C=N/O)ns1, C8H7N3O2S

Rotational constants (GHz): 0.865, 0.298, 0.233

21
C#CCOc1nc(/C=C/C=N/O)ns1 C8H7N3O2S
C 1.4718 2.2060 1.9048
H 2.0194 -2.9627 -2.7936
O 3.0790 2.6100 3.3488
C -1.2617 -2.9596 -1.0327
H 1.3577 3.2872 1.9007
C -1.9771 -0.7611 -1.3597
H -0.5095 2.9609 0.2522
C -0.3391 1.8937 0.3023
C 0.0237 -2.9537 -1.7215
N 2.3631 1.6473 2.6371
N -1.0920 -0.2930 -0.5361
H -1.1323 -2.7049 0.0171
C -1.2077 1.0788 -0.5303
S -2.9253 0.4685 -2.1108
N -2.1154 1.6553 -1.2894
H 3.6985 2.0798 3.8550
O -2.1935 -2.0415 -1.6348
H 0.7785 0.3057 1.1215
C 0.6201 1.3751 1.0863
H -1.7414 -3.9291 -1.1237
C 1.0831 -2.9628 -2.2929